Electron affinities of radicals (calculated, gas phase, 298.15 K, ±0.5 kcal/mol):

radical,anion,electron affinity (kcal/mol)
C=CC1=C[N]C(CC)=N1,C=Cc1c[n-]c(CC)n1,57.2
C=CC1=C[N]C(CO)=N1,C=Cc1c[n-]c(CO)n1,64.4
C=Cc1c[nH]c(C[O])n1,C=Cc1c[nH]c(C[O-])n1,60.5
C=CC1=C[N]C(Cc2ccccc2)=N1,C=Cc1c[n-]c(Cc2ccccc2)n1,61.0
C=CC1=C[N]C(Cl)=N1,C=Cc1c[n-]c(Cl)n1,66.5
C=CC1=C[N]C(F)=N1,C=Cc1c[n-]c(F)n1,63.5
C=CC1=C[N]C(NC(C)=O)=N1,C=Cc1c[n-]c(NC(C)=O)n1,61.6
[CH2]C(=O)Nc1nc(C=C)c[nH]1,C=Cc1c[nH]c(NC([CH2-])=O)n1,53.5
C=CC1=C[N]C(O)=N1,C=Cc1c[n-]c(O)n1,54.8
C=Cc1c[nH]c([O])n1,C=Cc1c[nH]c([O-])n1,50.5
C=CC1=C[N]C(OC(C)=O)=N1,C=Cc1c[n-]c(OC(C)=O)n1,68.4
[CH2]C(=O)Oc1nc(C=C)c[nH]1,C=Cc1c[nH]c(OC([CH2-])=O)n1,60.8
C=CC1=C[N]C(OC)=N1,C=Cc1c[n-]c(OC)n1,53.1
C=CC1=C[N]C(S(C)(=O)=O)=N1,C=Cc1c[n-]c(S(C)(=O)=O)n1,79.0
[CH2]S(=O)(=O)c1nc(C=C)c[nH]1,C=Cc1c[nH]c(S([CH2-])(=O)=O)n1,58.7
C=CC1=C[N]C=N1,C=Cc1c[n-]cn1,60.1
C=CC1=NC(c2ccccc2)=C[N]1,C=Cc1nc(-c2ccccc2)c[n-]1,60.6